# Calculated tautomeric equilibria (isolated molecules, 298.15 K, machine-learned potential, ±1.4 kJ/mol)

| tautomer A | tautomer B | ΔH (A to B) (kJ/mol) | ΔG (A to B) (kJ/mol) | B at equilibrium (%) |
| --- | --- | --- | --- | --- |
| C=NCCC(C)=O | C=NCC=C(C)O | 33.4 | 36.1 | <1 |
| C=NCCC(C)=O | C=NCCC(=C)O | 42.9 | 47.3 | <1 |